## Bond lengths and angles, calculated (isolated molecules, atoms numbered as in the SMILES, hydrogens last)

### C=C[C@@H](CN)OC/C=C/c1ccccc1

bond,length (Å)
C1=C2,1.332
C2-C3,1.497
C3-C4,1.525
C4-N5,1.453
C3-O6,1.422
O6-C7,1.419
C7-C8,1.489
C8=C9,1.336
C9-C10,1.468
C10:C11,1.399
C11:C12,1.387
C12:C13,1.393
C13:C14,1.389
C14:C15,1.390
C15:C10,1.397

angle,value (degrees)
C1-C2-C3,124.2
C2-C3-C4,111.5
C2-C3-O6,111.1
C4-C3-O6,106.0
C3-C4-N5,115.0
C3-O6-C7,113.0
O6-C7-C8,108.5
C7-C8-C9,123.2
C8-C9-C10,126.2
C9-C10-C11,122.7
C9-C10-C15,119.0
C11-C10-C15,118.4
C10-C11-C12,120.7
C11-C12-C13,120.4

### C=C[C@@H](CN)OC/C=C\c1ccccc1

bond,length (Å)
C1=C2,1.332
C2-C3,1.497
C3-C4,1.522
C4-N5,1.455
C3-O6,1.428
O6-C7,1.425
C7-C8,1.499
C8=C9,1.340
C9-C10,1.475
C10:C11,1.399
C11:C12,1.389
C12:C13,1.392
C13:C14,1.390
C14:C15,1.391
C15:C10,1.397

angle,value (degrees)
C1-C2-C3,123.9
C2-C3-C4,111.9
C2-C3-O6,110.4
C4-C3-O6,106.1
C3-C4-N5,115.0
C3-O6-C7,112.6
O6-C7-C8,110.1
C7-C8-C9,127.0
C8-C9-C10,126.7
C9-C10-C11,118.9
C9-C10-C15,122.6
C11-C10-C15,118.5
C10-C11-C12,120.9
C11-C12-C13,120.0

### CCc1ccc(S)nn1

bond,length (Å)
C1-C2,1.528
C2-C3,1.499
C3:C4,1.403
C4:C5,1.370
C5:C6,1.402
C6-S7,1.757
C6:N8,1.328
N8:N9,1.336
N9:C3,1.329

angle,value (degrees)
C1-C2-C3,111.5
C2-C3-C4,121.8
C2-C3-N9,116.3
C4-C3-N9,121.9
C3-C4-C5,118.2
C4-C5-C6,116.7
C5-C6-S7,119.4
C5-C6-N8,123.2
S7-C6-N8,117.4
C6-N8-N9,119.6
N8-N9-C3,120.4